Calculated reaction enthalpies from bond strengths (isolated molecules, 298.15 K, bond dissociation enthalpies in kJ/mol, machine-learned potential, ±2 kJ/mol)

N#CCC1CC1C(=O)O + water, O -> N#CCC1CC1O + formic acid, O=CO; broken C-C in N#CCC1CC1C(=O)O 435.0, O-H in water, O 496.4; formed C-O in N#CCC1CC1O 432.1, C-H in formic acid, O=CO 411.6; ΔH 931.4 - 843.7 = 87.7 kJ/mol